# Acidities, computed (isolated molecules, 298.15 K, machine-learned potential, ±0.5 kcal/mol)

## NCc1ccn[nH]1

{"ion_formed": "NCc1ccn[n-]1", "atom": "N", "deprotonation_enthalpy_kcal_per_mol": 352.1}
{"ion_formed": "[NH-]Cc1ccn[nH]1", "atom": "N", "deprotonation_enthalpy_kcal_per_mol": 381.4}

## Nc1cc(-c2ccc(F)cc2)[nH]n1

{"ion_formed": "Nc1cc(-c2ccc(F)cc2)[n-]n1", "atom": "N", "deprotonation_enthalpy_kcal_per_mol": 345.3}
{"ion_formed": "[NH-]c1cc(-c2ccc(F)cc2)[nH]n1", "atom": "N", "deprotonation_enthalpy_kcal_per_mol": 368.4}

## Nc1cc(Br)[nH]n1

{"ion_formed": "Nc1cc(Br)[n-]n1", "atom": "N", "deprotonation_enthalpy_kcal_per_mol": 344.1}
{"ion_formed": "[NH-]c1cc(Br)[nH]n1", "atom": "N", "deprotonation_enthalpy_kcal_per_mol": 367.2}

## Nc1cc(C(F)(F)F)n[nH]1

{"ion_formed": "Nc1cc(C(F)(F)F)n[n-]1", "atom": "N", "deprotonation_enthalpy_kcal_per_mol": 339.4}
{"ion_formed": "[NH-]c1cc(C(F)(F)F)n[nH]1", "atom": "N", "deprotonation_enthalpy_kcal_per_mol": 350.0}